## Conformers, computed (isolated molecules, atoms numbered as in the SMILES, hydrogens last, machine-learned potential, ±0.4 kJ/mol)

### O=C(O)[C@H]1O[C@H]2O[C@]21S(=O)(=O)N[C@H]1CC[C@]2(F)CNCC[C@H]2C1

| conformer | shape | energy above the lowest (kJ/mol) |
| --- | --- | --- |
| 1 | O1-C2-O3-H24 175°; O1-C2-C4-O5 -173°; O7-C8-S9-O10 -42°; C8-S9-N12-C13 -72°; S9-N12-C13-C14 147°; N12 on C13 equatorial; F17 on C16 axial; C18 on C16 equatorial; C21 on C22 equatorial; C15 on C16 equatorial; F17 on C16 axial; C23 on C22 equatorial; hydrogen bond O3-H···O5 2.06 Å | 0.00 |
| 2 | O1-C2-O3-H24 0°; O1-C2-C4-O5 -160°; O7-C8-S9-O10 -40°; C8-S9-N12-C13 -85°; S9-N12-C13-C14 -73°; N12 on C13 equatorial; F17 on C16 axial; C18 on C16 equatorial; C21 on C22 equatorial; C15 on C16 equatorial; F17 on C16 axial; C23 on C22 equatorial | 16.33 |
| 3 | O1-C2-O3-H24 0°; O1-C2-C4-O5 -151°; O7-C8-S9-O10 -52°; C8-S9-N12-C13 -84°; S9-N12-C13-C14 103° | 23.66 |
| 4 | O1-C2-O3-H24 179°; O1-C2-C4-O5 171°; O7-C8-S9-O10 75°; C8-S9-N12-C13 100°; S9-N12-C13-C14 83°; N12 on C13 equatorial; F17 on C16 axial; C18 on C16 equatorial; C21 on C22 equatorial; C15 on C16 equatorial; F17 on C16 axial; C23 on C22 equatorial; hydrogen bond O3-H···O5 2.08 Å | 23.70 |
| 5 | O1-C2-O3-H24 -3°; O1-C2-C4-O5 0°; O7-C8-S9-O10 77°; C8-S9-N12-C13 96°; S9-N12-C13-C14 -57°; N12 on C13 equatorial; F17 on C16 axial; C18 on C16 equatorial; C21 on C22 equatorial; C15 on C16 equatorial; F17 on C16 axial; C23 on C22 equatorial | 34.21 |

### O=C(O)[C@H]1O[C@H]2O[C@]21S(=O)(=O)N[C@H]1CC[C@]2(F)CNCC[C@@H]2C1

| conformer | shape | energy above the lowest (kJ/mol) |
| --- | --- | --- |
| 1 | O1-C2-O3-H24 175°; O1-C2-C4-O5 -171°; O7-C8-S9-O10 -44°; C8-S9-N12-C13 -75°; S9-N12-C13-C14 147°; hydrogen bond O3-H···O5 2.08 Å | 0.00 |
| 2 | O1-C2-O3-H24 0°; O1-C2-C4-O5 -150°; O7-C8-S9-O10 -53°; C8-S9-N12-C13 -77°; S9-N12-C13-C14 116° | 2.98 |
| 3 | O1-C2-O3-H24 0°; O1-C2-C4-O5 -152°; O7-C8-S9-O10 -50°; C8-S9-N12-C13 -75°; S9-N12-C13-C14 145° | 3.60 |

### O=C(O)[C@H]1O[C@H]2O[C@]21S(=O)(=O)N[C@@H]1CC[C@]2(F)CNCC[C@H]2C1

| conformer | shape | energy above the lowest (kJ/mol) |
| --- | --- | --- |
| 1 | O1-C2-O3-H24 176°; O1-C2-C4-O5 -176°; O7-C8-S9-O10 -173°; C8-S9-N12-C13 -97°; S9-N12-C13-C14 -172°; N12 on C13 axial; F17 on C16 axial; C18 on C16 equatorial; C21 on C22 equatorial; C15 on C16 equatorial; F17 on C16 axial; C23 on C22 equatorial; hydrogen bond O3-H···O5 2.06 Å | 0.00 |
| 2 | O1-C2-O3-H24 175°; O1-C2-C4-O5 -171°; O7-C8-S9-O10 -178°; C8-S9-N12-C13 -77°; S9-N12-C13-C14 -96°; N12 on C13 axial; F17 on C16 axial; C18 on C16 equatorial; C21 on C22 equatorial; C15 on C16 equatorial; F17 on C16 axial; C23 on C22 equatorial; hydrogen bond O3-H···O5 2.08 Å | 4.37 |
| 3 | O1-C2-O3-H24 177°; O1-C2-C4-O5 -180°; O7-C8-S9-O10 174°; C8-S9-N12-C13 69°; S9-N12-C13-C14 -124°; N12 on C13 axial; F17 on C16 axial; C18 on C16 equatorial; C21 on C22 equatorial; C15 on C16 equatorial; F17 on C16 axial; C23 on C22 equatorial; hydrogen bond O3-H···O5 2.03 Å | 10.69 |
| 4 | O1-C2-O3-H24 178°; O1-C2-C4-O5 174°; O7-C8-S9-O10 -73°; C8-S9-N12-C13 -94°; S9-N12-C13-C14 -82°; N12 on C13 axial; F17 on C16 axial; C18 on C16 equatorial; C21 on C22 equatorial; C15 on C16 equatorial; F17 on C16 axial; C23 on C22 equatorial; hydrogen bond O3-H···O5 2.08 Å | 27.03 |
| 5 | O1-C2-O3-H24 1°; O1-C2-C4-O5 168°; O7-C8-S9-O10 -54°; C8-S9-N12-C13 99°; S9-N12-C13-C14 -153°; N12 on C13 axial; F17 on C16 axial; C18 on C16 equatorial; C21 on C22 equatorial; C15 on C16 equatorial; F17 on C16 axial; C23 on C22 equatorial | 35.20 |

### CC(=O)Nc1cccc(O)n1

| conformer | shape | energy above the lowest (kJ/mol) |
| --- | --- | --- |
| 1 | C1-C2-N4-C5 178°; C2-N4-C5-C6 1°; C8-C9-O10-H19 -180° | 0.00 |
| 2 | C1-C2-N4-C5 0°; C2-N4-C5-C6 -180°; C8-C9-O10-H19 -180° | 15.01 |
| 3 | C1-C2-N4-C5 178°; C2-N4-C5-C6 2°; C8-C9-O10-H19 0° | 16.30 |
| 4 | C1-C2-N4-C5 0°; C2-N4-C5-C6 1°; C8-C9-O10-H19 -180° | 17.55 |
| 5 | C1-C2-N4-C5 -2°; C2-N4-C5-C6 -179°; C8-C9-O10-H19 0° | 30.34 |

### COC(=O)c1nc(-c2ccccc2)co1

| conformer | shape | energy above the lowest (kJ/mol) |
| --- | --- | --- |
| 1 | C1-O2-C3-O4 0°; O2-C3-C5-N6 -2°; N6-C7-C8-C9 -173° | 0.00 |
| 2 | C1-O2-C3-O4 0°; O2-C3-C5-N6 -180°; N6-C7-C8-C9 0° | 2.36 |
| 3 | C1-O2-C3-O4 170°; O2-C3-C5-N6 -21°; N6-C7-C8-C9 -4° | 29.19 |

### C[C@](NN)(Oc1nc(C(=O)Oc2cc(NN)ccn2)no1)[N+](=O)[O-]

| conformer | shape | energy above the lowest (kJ/mol) |
| --- | --- | --- |
| 1 | C1-C2-N3-N4 40°; C2-N3-N4-H29 -150°; C1-C2-O5-C6 -176°; C2-O5-C6-N7 8°; N7-C8-C9-O10 -138°; hydrogen bond N3-H···N7 2.25 Å; hydrogen bond N16-H···O24 2.28 Å | 0.00 |
| 2 | C1-C2-N3-N4 41°; C2-N3-N4-H29 91°; C1-C2-O5-C6 -174°; C2-O5-C6-N7 -3°; N7-C8-C9-O10 -180°; hydrogen bond N3-H···N7 2.21 Å | 11.96 |
| 3 | C1-C2-N3-N4 43°; C2-N3-N4-H29 43°; C1-C2-O5-C6 -176°; C2-O5-C6-N7 -3°; N7-C8-C9-O10 179°; hydrogen bond N3-H···N7 2.20 Å | 17.94 |
| 4 | C1-C2-N3-N4 165°; C2-N3-N4-H29 -99°; C1-C2-O5-C6 -55°; C2-O5-C6-N7 19°; N7-C8-C9-O10 -2° | 19.37 |
| 5 | C1-C2-N3-N4 176°; C2-N3-N4-H29 80°; C1-C2-O5-C6 -66°; C2-O5-C6-N7 16°; N7-C8-C9-O10 47° | 20.42 |